## Conformers (computed, isolated molecules, atoms numbered as in the SMILES, hydrogens last, ±0.4 kJ/mol)

### O=[N+]([O-])c1cc(Cc2ccccc2)n[nH]1

conformer: shape | energy above the lowest (kJ/mol)
1: O1-N2-C4-C5 0°; C5-C6-C7-C8 55°; C6-C7-C8-C9 64° | 0.00
2: O1-N2-C4-C5 179°; C5-C6-C7-C8 -44°; C6-C7-C8-C9 -72° | 0.08
3: O1-N2-C4-C5 1°; C5-C6-C7-C8 60°; C6-C7-C8-C9 -125° | 0.09

### OCc1cc(Br)[nH]n1

1: H9-O1-C2-C3 -18°; O1-C2-C3-C4 -167°; hydrogen bond O1-H···N8 2.11 Å | 0.00
2: H9-O1-C2-C3 180°; O1-C2-C3-C4 0° | 5.75

### OCc1cc(Br)n[nH]1

1: H9-O1-C2-C3 66°; O1-C2-C3-C4 -144° | 0.00
2: H9-O1-C2-C3 180°; O1-C2-C3-C4 -180° | 1.73
3: H9-O1-C2-C3 51°; O1-C2-C3-C4 42° | 7.15

### OCc1cc(Cl)[nH]n1

1: H9-O1-C2-C3 -4°; O1-C2-C3-C4 -178°; hydrogen bond O1-H···N8 2.07 Å | 0.00
2: H9-O1-C2-C3 -180°; O1-C2-C3-C4 0° | 5.97

### OCc1cc(S)[nH]n1

1: H9-O1-C2-C3 10°; O1-C2-C3-C4 174°; C4-C5-S6-H13 95°; hydrogen bond O1-H···N8 2.08 Å | 0.00
2: H9-O1-C2-C3 14°; O1-C2-C3-C4 170°; C4-C5-S6-H13 -180°; hydrogen bond O1-H···N8 2.09 Å | 9.83
3: H9-O1-C2-C3 -178°; O1-C2-C3-C4 0°; C4-C5-S6-H13 -1° | 14.68
4: H9-O1-C2-C3 179°; O1-C2-C3-C4 1°; C4-C5-S6-H13 -180° | 16.76

### Oc1cc(C(F)(F)F)n[nH]1

1: H11-O1-C2-C3 0°; C3-C4-C5-F6 0° | 0.00
2: H11-O1-C2-C3 177°; C3-C4-C5-F6 -119° | 12.25